Tautomers, computed (isolated molecules, 298.15 K, from a machine-learned potential, ±2 kJ/mol):

{"tautomer_a": "CCc1cc(NC(C)=O)ccn1", "tautomer_b": "C=C(O)Nc1ccnc(CC)c1", "delta_h_a_to_b_kj_per_mol": 99, "delta_g_a_to_b_kj_per_mol": 101}
{"tautomer_a": "CCc1cc(NC(C)=O)ccn1", "tautomer_b": "CCc1cc(N=C(C)O)ccn1", "delta_h_a_to_b_kj_per_mol": 42, "delta_g_a_to_b_kj_per_mol": 44}
{"tautomer_a": "CCc1cc(NC(C)=O)ccn1", "tautomer_b": "CC=C1C=C(NC(C)=O)C=CN1", "delta_h_a_to_b_kj_per_mol": 91, "delta_g_a_to_b_kj_per_mol": 89}
{"tautomer_a": "CCc1cc(NC(C)=O)ccn1", "tautomer_b": "C=C(O)NC1=CC(=CC)NC=C1", "delta_h_a_to_b_kj_per_mol": 191, "delta_g_a_to_b_kj_per_mol": 191}
{"tautomer_a": "COC(=O)C1CN(C(C)(C)C)CCO1", "tautomer_b": "COC(O)=C1CN(C(C)(C)C)CCO1", "delta_h_a_to_b_kj_per_mol": 119, "delta_g_a_to_b_kj_per_mol": 117}
{"tautomer_a": "C=CC1CC(S)CCC1=O", "tautomer_b": "C=CC1=C(O)CCC(S)C1", "delta_h_a_to_b_kj_per_mol": 16, "delta_g_a_to_b_kj_per_mol": 17}
{"tautomer_a": "C=CC1CC(S)CCC1=O", "tautomer_b": "CC=C1CC(S)CC=C1O", "delta_h_a_to_b_kj_per_mol": 12, "delta_g_a_to_b_kj_per_mol": 11}
{"tautomer_a": "C=CC1CC(S)CCC1=O", "tautomer_b": "CC=C1CC(S)CCC1=O", "delta_h_a_to_b_kj_per_mol": -16, "delta_g_a_to_b_kj_per_mol": -16}
{"tautomer_a": "C=CC1CC(S)CCC1=O", "tautomer_b": "C=CC1CC(S)CC=C1O", "delta_h_a_to_b_kj_per_mol": 35, "delta_g_a_to_b_kj_per_mol": 37}
{"tautomer_a": "CC(=O)OCCc1cccc(F)c1", "tautomer_b": "C=C(O)OCCc1cccc(F)c1", "delta_h_a_to_b_kj_per_mol": 109, "delta_g_a_to_b_kj_per_mol": 110}
{"tautomer_a": "CSC1(CC(=O)Nc2ncon2)CC1", "tautomer_b": "CSC1(CC(=O)N=c2nco[nH]2)CC1", "delta_h_a_to_b_kj_per_mol": 72, "delta_g_a_to_b_kj_per_mol": 74}
{"tautomer_a": "CSC1(CC(=O)Nc2ncon2)CC1", "tautomer_b": "CSC1(CC(O)=Nc2ncon2)CC1", "delta_h_a_to_b_kj_per_mol": 24, "delta_g_a_to_b_kj_per_mol": 27}
{"tautomer_a": "CSC1(CC(=O)Nc2ncon2)CC1", "tautomer_b": "CSC1(C=C(O)Nc2ncon2)CC1", "delta_h_a_to_b_kj_per_mol": 60, "delta_g_a_to_b_kj_per_mol": 61}
{"tautomer_a": "CSC1(CC(=O)Nc2ncon2)CC1", "tautomer_b": "CSC1(C=C(O)N=c2nco[nH]2)CC1", "delta_h_a_to_b_kj_per_mol": 139, "delta_g_a_to_b_kj_per_mol": 142}
{"tautomer_a": "COC(=O)C1CC(CN)CCC1=O", "tautomer_b": "COC(=O)C1CC(CN)CC=C1O", "delta_h_a_to_b_kj_per_mol": 37, "delta_g_a_to_b_kj_per_mol": 40}
{"tautomer_a": "COC(=O)C1CC(CN)CCC1=O", "tautomer_b": "COC(O)=C1CC(CN)CC=C1O", "delta_h_a_to_b_kj_per_mol": 119, "delta_g_a_to_b_kj_per_mol": 119}
{"tautomer_a": "COC(=O)C1CC(CN)CCC1=O", "tautomer_b": "COC(=O)C1=C(O)CCC(CN)C1", "delta_h_a_to_b_kj_per_mol": -13, "delta_g_a_to_b_kj_per_mol": -9}
{"tautomer_a": "COC(=O)CCC(=O)NCCl", "tautomer_b": "COC(O)=CC=C(O)NCCl", "delta_h_a_to_b_kj_per_mol": 201, "delta_g_a_to_b_kj_per_mol": 199}
{"tautomer_a": "COC(=O)CCC(=O)NCCl", "tautomer_b": "COC(O)=CCC(O)=NCCl", "delta_h_a_to_b_kj_per_mol": 169, "delta_g_a_to_b_kj_per_mol": 170}
{"tautomer_a": "COC(=O)CCC(=O)NCCl", "tautomer_b": "COC(O)=CCC(=O)NCCl", "delta_h_a_to_b_kj_per_mol": 104, "delta_g_a_to_b_kj_per_mol": 106}
{"tautomer_a": "COC(=O)CCC(=O)NCCl", "tautomer_b": "COC(=O)CC=C(O)NCCl", "delta_h_a_to_b_kj_per_mol": 85, "delta_g_a_to_b_kj_per_mol": 87}
{"tautomer_a": "O=C(O)c1cnc(Cc2ccccc2)cn1", "tautomer_b": "O=C(O)C1=CNC(=Cc2ccccc2)C=N1", "delta_h_a_to_b_kj_per_mol": 53, "delta_g_a_to_b_kj_per_mol": 53}
{"tautomer_a": "O=C(O)c1cnc(Cc2ccccc2)cn1", "tautomer_b": "OC(O)=c1cnc(=Cc2ccccc2)cn1", "delta_h_a_to_b_kj_per_mol": 116, "delta_g_a_to_b_kj_per_mol": 117}
{"tautomer_a": "O=C(O)c1cnc(Cc2ccccc2)cn1", "tautomer_b": "O=C(O)C1C=NC(=Cc2ccccc2)C=N1", "delta_h_a_to_b_kj_per_mol": 93, "delta_g_a_to_b_kj_per_mol": 94}
{"tautomer_a": "O=CC1COCOC1", "tautomer_b": "OC=C1COCOC1", "delta_h_a_to_b_kj_per_mol": 36, "delta_g_a_to_b_kj_per_mol": 36}
{"tautomer_a": "Cc1ccc(C(C=O)C[N+](=O)[O-])cc1", "tautomer_b": "Cc1ccc(C(=CO)C[N+](=O)[O-])cc1", "delta_h_a_to_b_kj_per_mol": 17, "delta_g_a_to_b_kj_per_mol": 21}
{"tautomer_a": "Cc1ccc(C(C=O)C[N+](=O)[O-])cc1", "tautomer_b": "Cc1ccc(C(C=O)C=[N+]([O-])O)cc1", "delta_h_a_to_b_kj_per_mol": 51, "delta_g_a_to_b_kj_per_mol": 51}
{"tautomer_a": "Cc1ccc(C(C=O)C[N+](=O)[O-])cc1", "tautomer_b": "Cc1ccc(C(=CO)C=[N+]([O-])O)cc1", "delta_h_a_to_b_kj_per_mol": 38, "delta_g_a_to_b_kj_per_mol": 42}
{"tautomer_a": "NC(=O)CS(=O)(=O)NC[N+](=O)[O-]", "tautomer_b": "NC(O)=CS(=O)(=O)NC=[N+]([O-])O", "delta_h_a_to_b_kj_per_mol": 101, "delta_g_a_to_b_kj_per_mol": 98}
{"tautomer_a": "NC(=O)CS(=O)(=O)NC[N+](=O)[O-]", "tautomer_b": "N=C(O)CS(=O)(=O)NC=[N+]([O-])O", "delta_h_a_to_b_kj_per_mol": 108, "delta_g_a_to_b_kj_per_mol": 106}
{"tautomer_a": "NC(=O)CS(=O)(=O)NC[N+](=O)[O-]", "tautomer_b": "NC(O)=CS(=O)(=O)NC[N+](=O)[O-]", "delta_h_a_to_b_kj_per_mol": 51, "delta_g_a_to_b_kj_per_mol": 51}
{"tautomer_a": "NC(=O)CS(=O)(=O)NC[N+](=O)[O-]", "tautomer_b": "NC(=O)CS(=O)(=O)NC=[N+]([O-])O", "delta_h_a_to_b_kj_per_mol": 50, "delta_g_a_to_b_kj_per_mol": 46}
{"tautomer_a": "CC(=O)C1=CCCC1c1ccc(Cl)cc1", "tautomer_b": "CC(O)=C1C=CCC1c1ccc(Cl)cc1", "delta_h_a_to_b_kj_per_mol": 32, "delta_g_a_to_b_kj_per_mol": 32}
{"tautomer_a": "CC(=O)C1=CCCC1c1ccc(Cl)cc1", "tautomer_b": "CC(=O)C1C=CCC1c1ccc(Cl)cc1", "delta_h_a_to_b_kj_per_mol": 14, "delta_g_a_to_b_kj_per_mol": 13}
{"tautomer_a": "CC(=O)C1=CCCC1c1ccc(Cl)cc1", "tautomer_b": "C=C(O)C1=CCCC1c1ccc(Cl)cc1", "delta_h_a_to_b_kj_per_mol": 43, "delta_g_a_to_b_kj_per_mol": 45}
{"tautomer_a": "CC(=O)C1=CCCC1c1ccc(Cl)cc1", "tautomer_b": "C=C(O)C1C=CCC1c1ccc(Cl)cc1", "delta_h_a_to_b_kj_per_mol": 62, "delta_g_a_to_b_kj_per_mol": 64}